Computed electron affinities of radicals (gas phase, 298.15 K, machine-learned potential, ±2 kJ/mol)

{"radical": "C=Cc1nc(C[NH])co1", "anion": "C=Cc1nc(C[NH-])co1", "electron_affinity_kj_per_mol": 99}